Calculated bonds broken and formed (isolated molecules, 298.15 K, bond dissociation enthalpies in kJ/mol, ±3 kJ/mol)

CCc1ccc2nc(CO)[nH]c2c1 + N → NO + CCc1ccc2nc(C)[nH]c2c1
Broken: O-C in CCc1ccc2nc(CO)[nH]c2c1 342.9, N-H in N 448.6
Formed: O-N in NO 265.9, C-H in CCc1ccc2nc(C)[nH]c2c1 377.5
ΔH = 791.5 - 643.4 = 148.1 kJ/mol

CCc1ccc2nc(Cc3ccccc3)[nH]c2c1 + O → CCO + c1ccc(Cc2nc3ccccc3[nH]2)cc1
Broken: C-C in CCc1ccc2nc(Cc3ccccc3)[nH]c2c1 427.9, O-H in O 496.4
Formed: C-O in CCO 392.7, C-H in c1ccc(Cc2nc3ccccc3[nH]2)cc1 473.0
ΔH = 924.3 - 865.7 = 58.6 kJ/mol